## Bond dissociation enthalpies, calculated (isolated molecules, 298.15 K, some bonds left out, machine-learned potential, ±0.5 kcal/mol)

### C#Cc1coc(C(N)=O)n1

{"bond": "C-N", "radicals_formed": "C#Cc1coc([C]=O)n1 + [NH2] (amino radical)", "bond_dissociation_enthalpy_kcal_per_mol": 104.2}
{"bond": "C-C", "radicals_formed": "C#Cc1co[c]n1 + N[C]=O", "bond_dissociation_enthalpy_kcal_per_mol": 107.5}
{"bond": "N-H", "radicals_formed": "C#Cc1coc(C([NH])=O)n1 + [H] (hydrogen atom)", "bond_dissociation_enthalpy_kcal_per_mol": 116.2}
{"bond": "C-H", "radicals_formed": "C#Cc1[c]oc(C(N)=O)n1 + [H] (hydrogen atom)", "bond_dissociation_enthalpy_kcal_per_mol": 122.5}
{"bond": "C-H", "radicals_formed": "[C]#Cc1coc(C(N)=O)n1 + [H] (hydrogen atom)", "bond_dissociation_enthalpy_kcal_per_mol": 131.5}
{"bond": "C-C", "radicals_formed": "[C]#C + NC(=O)c1n[c]co1", "bond_dissociation_enthalpy_kcal_per_mol": 145.0}

### CC(=O)NCn1ccc(B(O)O)c1

{"bond": "C-N", "radicals_formed": "[CH2]NC(C)=O + OB(O)C1=C[N]C=C1", "bond_dissociation_enthalpy_kcal_per_mol": 77.0}
{"bond": "C-C", "radicals_formed": "[CH3] (methyl radical) + O=[C]NCn1ccc(B(O)O)c1", "bond_dissociation_enthalpy_kcal_per_mol": 89.5}
{"bond": "C-N", "radicals_formed": "CC([NH])=O + [CH2]n1ccc(B(O)O)c1", "bond_dissociation_enthalpy_kcal_per_mol": 90.6}
{"bond": "C-N", "radicals_formed": "C[C]=O (acetyl radical) + [NH]Cn1ccc(B(O)O)c1", "bond_dissociation_enthalpy_kcal_per_mol": 97.4}
{"bond": "C-H", "radicals_formed": "[CH2]C(=O)NCn1ccc(B(O)O)c1 + [H] (hydrogen atom)", "bond_dissociation_enthalpy_kcal_per_mol": 98.5}
{"bond": "N-H", "radicals_formed": "CC(=O)[N]Cn1ccc(B(O)O)c1 + [H] (hydrogen atom)", "bond_dissociation_enthalpy_kcal_per_mol": 109.7}
{"bond": "O-H", "radicals_formed": "CC(=O)NCn1ccc(B([O])O)c1 + [H] (hydrogen atom)", "bond_dissociation_enthalpy_kcal_per_mol": 115.6}
{"bond": "C-H", "radicals_formed": "CC(=O)NCn1c[c]c(B(O)O)c1 + [H] (hydrogen atom)", "bond_dissociation_enthalpy_kcal_per_mol": 117.8}
{"bond": "C-H", "radicals_formed": "CC(=O)NCn1[c]c(B(O)O)cc1 + [H] (hydrogen atom)", "bond_dissociation_enthalpy_kcal_per_mol": 119.6}
{"bond": "C-H", "radicals_formed": "CC(=O)NCn1[c]cc(B(O)O)c1 + [H] (hydrogen atom)", "bond_dissociation_enthalpy_kcal_per_mol": 119.7}
{"bond": "C-B", "radicals_formed": "CC(=O)NCn1c[c]cc1 + O[B]O", "bond_dissociation_enthalpy_kcal_per_mol": 127.5}
{"bond": "B-O", "radicals_formed": "CC(=O)NCn1ccc([B]O)c1 + [OH] (hydroxyl radical)", "bond_dissociation_enthalpy_kcal_per_mol": 148.3}

### O=[N+]([O-])c1ccc2ccc(CO)nc2c1

{"bond": "C-N", "radicals_formed": "O=[N+][O-] + OCc1ccc2cc[c]cc2n1", "bond_dissociation_enthalpy_kcal_per_mol": 72.5}
{"bond": "C-H", "radicals_formed": "O=[N+]([O-])c1ccc2ccc([CH]O)nc2c1 + [H] (hydrogen atom)", "bond_dissociation_enthalpy_kcal_per_mol": 78.3}
{"bond": "C-O", "radicals_formed": "[CH2]c1ccc2ccc([N+](=O)[O-])cc2n1 + [OH] (hydroxyl radical)", "bond_dissociation_enthalpy_kcal_per_mol": 84.5}
{"bond": "C-C", "radicals_formed": "O=[N+]([O-])c1ccc2cc[c]nc2c1 + [CH2]O", "bond_dissociation_enthalpy_kcal_per_mol": 97.7}
{"bond": "O-H", "radicals_formed": "[O]Cc1ccc2ccc([N+](=O)[O-])cc2n1 + [H] (hydrogen atom)", "bond_dissociation_enthalpy_kcal_per_mol": 107.0}
{"bond": "C-H", "radicals_formed": "O=[N+]([O-])c1ccc2[c]cc(CO)nc2c1 + [H] (hydrogen atom)", "bond_dissociation_enthalpy_kcal_per_mol": 113.1}
{"bond": "C-H", "radicals_formed": "O=[N+]([O-])c1c[c]c2ccc(CO)nc2c1 + [H] (hydrogen atom)", "bond_dissociation_enthalpy_kcal_per_mol": 113.7}
{"bond": "C-H", "radicals_formed": "O=[N+]([O-])c1ccc2c[c]c(CO)nc2c1 + [H] (hydrogen atom)", "bond_dissociation_enthalpy_kcal_per_mol": 113.7}
{"bond": "C-H", "radicals_formed": "O=[N+]([O-])c1[c]cc2ccc(CO)nc2c1 + [H] (hydrogen atom)", "bond_dissociation_enthalpy_kcal_per_mol": 116.0}
{"bond": "C-H", "radicals_formed": "O=[N+]([O-])c1[c]c2nc(CO)ccc2cc1 + [H] (hydrogen atom)", "bond_dissociation_enthalpy_kcal_per_mol": 117.8}

### COc1cscc1C#N

{"bond": "C-O", "radicals_formed": "[CH3] (methyl radical) + N#Cc1cscc1[O]", "bond_dissociation_enthalpy_kcal_per_mol": 63.7}
{"bond": "C-H", "radicals_formed": "[CH2]Oc1cscc1C#N + [H] (hydrogen atom)", "bond_dissociation_enthalpy_kcal_per_mol": 98.9}
{"bond": "C-O", "radicals_formed": "C[O] (methoxy radical) + N#Cc1[c]csc1", "bond_dissociation_enthalpy_kcal_per_mol": 104.1}
{"bond": "C-H", "radicals_formed": "COc1cs[c]c1C#N + [H] (hydrogen atom)", "bond_dissociation_enthalpy_kcal_per_mol": 119.3}
{"bond": "C-H", "radicals_formed": "COc1[c]scc1C#N + [H] (hydrogen atom)", "bond_dissociation_enthalpy_kcal_per_mol": 119.3}
{"bond": "C-C", "radicals_formed": "COc1[c]csc1 + [C]#N", "bond_dissociation_enthalpy_kcal_per_mol": 137.0}

### C#CCOc1cccc(N)c1

{"bond": "C-O", "radicals_formed": "C#C[CH2] + Nc1cccc([O])c1", "bond_dissociation_enthalpy_kcal_per_mol": 51.8}
{"bond": "C-H", "radicals_formed": "C#C[CH]Oc1cccc(N)c1 + [H] (hydrogen atom)", "bond_dissociation_enthalpy_kcal_per_mol": 86.0}
{"bond": "N-H", "radicals_formed": "C#CCOc1cccc([NH])c1 + [H] (hydrogen atom)", "bond_dissociation_enthalpy_kcal_per_mol": 90.6}
{"bond": "C-O", "radicals_formed": "C#CC[O] + Nc1c[c]ccc1", "bond_dissociation_enthalpy_kcal_per_mol": 102.0}
{"bond": "C-N", "radicals_formed": "C#CCOc1c[c]ccc1 + [NH2] (amino radical)", "bond_dissociation_enthalpy_kcal_per_mol": 104.1}
{"bond": "C-H", "radicals_formed": "C#CCOc1c[c]cc(N)c1 + [H] (hydrogen atom)", "bond_dissociation_enthalpy_kcal_per_mol": 112.4}
{"bond": "C-H", "radicals_formed": "C#CCOc1[c]c(N)ccc1 + [H] (hydrogen atom)", "bond_dissociation_enthalpy_kcal_per_mol": 113.4}
{"bond": "C-H", "radicals_formed": "C#CCOc1[c]ccc(N)c1 + [H] (hydrogen atom)", "bond_dissociation_enthalpy_kcal_per_mol": 113.6}
{"bond": "C-H", "radicals_formed": "C#CCOc1cc[c]c(N)c1 + [H] (hydrogen atom)", "bond_dissociation_enthalpy_kcal_per_mol": 114.2}
{"bond": "C-C", "radicals_formed": "[C]#C + [CH2]Oc1cccc(N)c1", "bond_dissociation_enthalpy_kcal_per_mol": 119.6}
{"bond": "C-H", "radicals_formed": "[C]#CCOc1cccc(N)c1 + [H] (hydrogen atom)", "bond_dissociation_enthalpy_kcal_per_mol": 133.3}

### CC(=O)OOC(=O)CC(=O)O

{"bond": "O-O", "radicals_formed": "CC([O])=O + [O]C(=O)CC(=O)O", "bond_dissociation_enthalpy_kcal_per_mol": 35.7}
{"bond": "C-O", "radicals_formed": "CC(=O)O[O] + O=[C]CC(=O)O", "bond_dissociation_enthalpy_kcal_per_mol": 84.8}
{"bond": "C-O", "radicals_formed": "C[C]=O (acetyl radical) + [O]OC(=O)CC(=O)O", "bond_dissociation_enthalpy_kcal_per_mol": 85.5}
{"bond": "C-C", "radicals_formed": "[CH2]C(=O)OOC(C)=O + O=[C]O", "bond_dissociation_enthalpy_kcal_per_mol": 85.8}
{"bond": "C-H", "radicals_formed": "CC(=O)OOC(=O)[CH]C(=O)O + [H] (hydrogen atom)", "bond_dissociation_enthalpy_kcal_per_mol": 94.0}
{"bond": "C-H", "radicals_formed": "[CH2]C(=O)OOC(=O)CC(=O)O + [H] (hydrogen atom)", "bond_dissociation_enthalpy_kcal_per_mol": 99.3}
{"bond": "C-O", "radicals_formed": "CC(=O)OOC(=O)C[C]=O + [OH] (hydroxyl radical)", "bond_dissociation_enthalpy_kcal_per_mol": 109.3}
{"bond": "O-H", "radicals_formed": "CC(=O)OOC(=O)CC([O])=O + [H] (hydrogen atom)", "bond_dissociation_enthalpy_kcal_per_mol": 111.1}

### O=C(CC=NO)Nc1cnco1

{"bond": "N-O", "radicals_formed": "[N]=CCC(=O)Nc1cnco1 + [OH] (hydroxyl radical)", "bond_dissociation_enthalpy_kcal_per_mol": 64.1}
{"bond": "C-N", "radicals_formed": "O=[C]CC=NO + [NH]c1cnco1", "bond_dissociation_enthalpy_kcal_per_mol": 76.0}
{"bond": "C-C", "radicals_formed": "O=[C]Nc1cnco1 + [CH2]C=NO", "bond_dissociation_enthalpy_kcal_per_mol": 76.4}
{"bond": "C-H", "radicals_formed": "O=C([CH]C=NO)Nc1cnco1 + [H] (hydrogen atom)", "bond_dissociation_enthalpy_kcal_per_mol": 84.4}
{"bond": "O-H", "radicals_formed": "[O]N=CCC(=O)Nc1cnco1 + [H] (hydrogen atom)", "bond_dissociation_enthalpy_kcal_per_mol": 85.8}
{"bond": "N-H", "radicals_formed": "O=C(CC=NO)[N]c1cnco1 + [H] (hydrogen atom)", "bond_dissociation_enthalpy_kcal_per_mol": 89.7}
{"bond": "C-C", "radicals_formed": "[CH2]C(=O)Nc1cnco1 + [CH]=NO", "bond_dissociation_enthalpy_kcal_per_mol": 94.3}
{"bond": "C-H", "radicals_formed": "O=C(C[C]=NO)Nc1cnco1 + [H] (hydrogen atom)", "bond_dissociation_enthalpy_kcal_per_mol": 105.3}
{"bond": "C-H", "radicals_formed": "O=C(CC=NO)Nc1cn[c]o1 + [H] (hydrogen atom)", "bond_dissociation_enthalpy_kcal_per_mol": 119.1}
{"bond": "C-N", "radicals_formed": "[NH]C(=O)CC=NO + [c]1cnco1", "bond_dissociation_enthalpy_kcal_per_mol": 120.1}
{"bond": "C-H", "radicals_formed": "O=C(CC=NO)Nc1[c]nco1 + [H] (hydrogen atom)", "bond_dissociation_enthalpy_kcal_per_mol": 121.4}